# Isomers of C3H7N3O2 (calculated, isolated molecules, 298.15 K, from a machine-learned potential, ±0.8 kJ/mol)

isomer,relative enthalpy (kJ/mol)
NC[N@@]1C[C@H]1[N+](=O)[O-],8.1
NC[N@@]1C[C@@H]1[N+](=O)[O-],0.0